# Conformers, calculated (isolated molecules, atoms numbered as in the SMILES, hydrogens last, from a machine-learned potential, ±0.1 kcal/mol)

## c1ccc(CO[C@H]2NCCS2)nc1

{"conformer": "1", "shape": "C3-C4-C5-O6 20°; C4-C5-O6-C7 78°; C5-O6-C7-N8 74°", "delta_e_kcal_per_mol": 0.00}
{"conformer": "2", "shape": "C3-C4-C5-O6 3°; C4-C5-O6-C7 -176°; C5-O6-C7-N8 -50°", "delta_e_kcal_per_mol": 0.68}
{"conformer": "3", "shape": "C3-C4-C5-O6 36°; C4-C5-O6-C7 85°; C5-O6-C7-N8 -53°", "delta_e_kcal_per_mol": 1.05}
{"conformer": "4", "shape": "C3-C4-C5-O6 -20°; C4-C5-O6-C7 -102°; C5-O6-C7-N8 -62°", "delta_e_kcal_per_mol": 1.79}

## c1ccc(CO[C@H]2SCS[C@H]3NCS[C@@H]23)cc1

{"conformer": "1", "shape": "C3-C4-C5-O6 43°; C4-C5-O6-C7 62°; C5-O6-C7-S8 65°; hydrogen bond N12-H···O6 2.20 Å", "delta_e_kcal_per_mol": 0.00}
{"conformer": "2", "shape": "C3-C4-C5-O6 -133°; C4-C5-O6-C7 -171°; C5-O6-C7-S8 70°; hydrogen bond N12-H···O6 2.18 Å", "delta_e_kcal_per_mol": 0.17}
{"conformer": "3", "shape": "C3-C4-C5-O6 125°; C4-C5-O6-C7 -66°; C5-O6-C7-S8 104°; hydrogen bond N12-H···O6 2.22 Å", "delta_e_kcal_per_mol": 2.39}
{"conformer": "4", "shape": "C3-C4-C5-O6 63°; C4-C5-O6-C7 56°; C5-O6-C7-S8 66°", "delta_e_kcal_per_mol": 3.10}
{"conformer": "5", "shape": "C3-C4-C5-O6 -119°; C4-C5-O6-C7 59°; C5-O6-C7-S8 67°; O6 on C7 equatorial; N12 on C11 equatorial; S14 on C15 axial", "delta_e_kcal_per_mol": 4.64}

## c1ccc(CO[C@H]2SCS[C@@H]3NCS[C@H]32)cc1

{"conformer": "1", "shape": "C3-C4-C5-O6 -132°; C4-C5-O6-C7 63°; C5-O6-C7-S8 73°; O6 on C7 axial; N12 on C11 equatorial; S14 on C15 equatorial", "delta_e_kcal_per_mol": 0.00}
{"conformer": "2", "shape": "C3-C4-C5-O6 133°; C4-C5-O6-C7 175°; C5-O6-C7-S8 76°; O6 on C7 axial; N12 on C11 equatorial; S14 on C15 equatorial", "delta_e_kcal_per_mol": 1.11}
{"conformer": "3", "shape": "C3-C4-C5-O6 -58°; C4-C5-O6-C7 176°; C5-O6-C7-S8 75°; O6 on C7 axial; N12 on C11 equatorial; S14 on C15 equatorial", "delta_e_kcal_per_mol": 1.16}
{"conformer": "4", "shape": "C3-C4-C5-O6 -88°; C4-C5-O6-C7 -172°; C5-O6-C7-S8 77°; O6 on C7 axial; N12 on C11 equatorial; S14 on C15 equatorial", "delta_e_kcal_per_mol": 1.35}
{"conformer": "5", "shape": "C3-C4-C5-O6 119°; C4-C5-O6-C7 -109°; C5-O6-C7-S8 62°; O6 on C7 axial; N12 on C11 equatorial; S14 on C15 equatorial", "delta_e_kcal_per_mol": 2.10}

## c1ccc(COCc2ccc3ccccc3n2)cc1

{"conformer": "1", "shape": "C3-C4-C5-O6 -113°; C4-C5-O6-C7 86°; C5-O6-C7-C8 -68°; O6-C7-C8-C9 -52°", "delta_e_kcal_per_mol": 0.00}
{"conformer": "2", "shape": "C3-C4-C5-O6 -117°; C4-C5-O6-C7 87°; C5-O6-C7-C8 -66°; O6-C7-C8-C9 -56°", "delta_e_kcal_per_mol": 0.01}
{"conformer": "3", "shape": "C3-C4-C5-O6 -70°; C4-C5-O6-C7 -66°; C5-O6-C7-C8 -67°; O6-C7-C8-C9 -54°", "delta_e_kcal_per_mol": 0.67}
{"conformer": "4", "shape": "C3-C4-C5-O6 114°; C4-C5-O6-C7 -65°; C5-O6-C7-C8 -69°; O6-C7-C8-C9 -41°", "delta_e_kcal_per_mol": 0.69}

## c1ccc(COc2ccncn2)nc1

{"conformer": "1", "shape": "C3-C4-C5-O6 -10°; C4-C5-O6-C7 -80°; C5-O6-C7-C8 180°", "delta_e_kcal_per_mol": 0.00}
{"conformer": "2", "shape": "C3-C4-C5-O6 -1°; C4-C5-O6-C7 179°; C5-O6-C7-C8 179°", "delta_e_kcal_per_mol": 0.12}
{"conformer": "3", "shape": "C3-C4-C5-O6 -102°; C4-C5-O6-C7 83°; C5-O6-C7-C8 -177°", "delta_e_kcal_per_mol": 0.76}
{"conformer": "4", "shape": "C3-C4-C5-O6 105°; C4-C5-O6-C7 -80°; C5-O6-C7-C8 176°", "delta_e_kcal_per_mol": 0.77}

## c1ccc(COc2cnoc2)cc1

{"conformer": "1", "shape": "C3-C4-C5-O6 144°; C4-C5-O6-C7 -70°; C5-O6-C7-C8 -174°", "delta_e_kcal_per_mol": 0.00}
{"conformer": "2", "shape": "C3-C4-C5-O6 -89°; C4-C5-O6-C7 -179°; C5-O6-C7-C8 -180°", "delta_e_kcal_per_mol": 0.61}
{"conformer": "3", "shape": "C3-C4-C5-O6 154°; C4-C5-O6-C7 -72°; C5-O6-C7-C8 5°", "delta_e_kcal_per_mol": 1.30}
{"conformer": "4", "shape": "C3-C4-C5-O6 -35°; C4-C5-O6-C7 -71°; C5-O6-C7-C8 7°", "delta_e_kcal_per_mol": 1.31}
{"conformer": "5", "shape": "C3-C4-C5-O6 -89°; C4-C5-O6-C7 -180°; C5-O6-C7-C8 0°", "delta_e_kcal_per_mol": 2.22}